Bond lengths and angles, calculated (isolated molecules, atoms numbered as in the SMILES, hydrogens last)

C=Cc1cccc(NC(=O)CC#N)c1:

bond: length (Å)
C1=C2: 1.336
C2-C3: 1.469
C3:C4: 1.394
C4:C5: 1.391
C5:C6: 1.384
C6:C7: 1.399
C7-N8: 1.411
N8-C9: 1.355
C9=O10: 1.214
C9-C11: 1.534
C11-C12: 1.458
C12#N13: 1.156
C7:C14: 1.389
C14:C3: 1.400

angle: value (degrees)
C1-C2-C3: 126.4
C2-C3-C4: 118.9
C2-C3-C14: 121.7
C4-C3-C14: 119.4
C3-C4-C5: 120.5
C4-C5-C6: 120.2
C5-C6-C7: 119.7
C6-C7-N8: 116.4
C6-C7-C14: 120.5
N8-C7-C14: 123.1
C7-N8-C9: 128.1
N8-C9-O10: 126.1
N8-C9-C11: 115.6
O10-C9-C11: 118.3

C=Cc1cccc(NC(=O)CC(C)C)c1:

bond: length (Å)
C1=C2: 1.336
C2-C3: 1.469
C3:C4: 1.394
C4:C5: 1.391
C5:C6: 1.384
C6:C7: 1.400
C7-N8: 1.407
N8-C9: 1.369
C9=O10: 1.217
C9-C11: 1.515
C11-C12: 1.528
C12-C13: 1.522
C12-C14: 1.523
C7:C15: 1.390
C15:C3: 1.400

angle: value (degrees)
C1-C2-C3: 126.4
C2-C3-C4: 118.8
C2-C3-C15: 121.7
C4-C3-C15: 119.6
C3-C4-C5: 120.3
C4-C5-C6: 120.2
C5-C6-C7: 119.9
C6-C7-N8: 116.8
C6-C7-C15: 120.1
N8-C7-C15: 123.2
C7-N8-C9: 128.9
N8-C9-O10: 123.9
N8-C9-C11: 114.6
O10-C9-C11: 121.5